Geometry, computed (gas phase, Å, at the energy minimum)

22
C9H8N2O3
N 0.4451 3.0721 -0.3082
H 1.3563 -1.8797 -1.0479
H 0.4810 1.4946 4.3828
O 2.0036 0.0694 0.1301
C 0.6630 0.4781 0.1442
H 2.4228 0.4822 0.8998
H -1.0391 0.4959 1.5065
O 1.8910 1.2157 2.6161
C -1.3114 0.1532 -1.4129
C 0.4036 -1.5059 -1.3886
C 0.0079 0.2000 1.5094
C -0.0902 -0.2953 -0.9230
H -2.9352 -0.3042 -2.7392
C -1.9850 -0.6324 -2.3392
H 0.0132 -3.1560 -2.7045
O -0.0604 1.0777 3.6990
C -0.3506 -2.2122 -2.3197
H -1.7282 1.1017 -1.1019
C 0.7288 0.8873 2.6385
C 0.5585 1.9349 -0.1327
H 0.0526 -0.8761 1.6862
N -1.5273 -1.8010 -2.7949

Structure: N#C[C@@](O)(CC(=O)O)c1ccncc1